**Binding of pairs of molecules (calculated, gas phase, best geometry found, against the relaxed molecules far apart, ±0.4 kJ/mol)**

pair                                       interaction energy (kJ/mol)
C=CC[P@@H]CCl with ethylene oxide (C1CO1)  -14.0